## Bonds broken and formed, calculated (isolated molecules, 298.15 K, bond dissociation enthalpies in kJ/mol, machine-learned potential, ±2 kJ/mol)

Clc1cnccc1-c1ccccc1 + hydrogen sulfide, S → Sc1ccncc1Cl + benzene, c1ccccc1
Broken: C-C in Clc1cnccc1-c1ccccc1 493.7, S-H in hydrogen sulfide, S 380.5
Formed: C-S in Sc1ccncc1Cl 376.1, C-H in benzene, c1ccccc1 471.0
ΔH = 874.2 - 847.1 = 27.1 kJ/mol

NC(=O)COc1cccc([N+](=O)[O-])c1 + hydrogen fluoride, F → O=[N+]([O-])c1cccc(OCF)c1 + formamide, NC=O
Broken: C-C in NC(=O)COc1cccc([N+](=O)[O-])c1 356.4, F-H in hydrogen fluoride, F 570.3
Formed: C-F in O=[N+]([O-])c1cccc(OCF)c1 482.4, C-H in formamide, NC=O 392.6
ΔH = 926.7 - 875.0 = 51.7 kJ/mol